Computed isomers (isolated molecules, 298.15 K)

**C12H14O3 (±0.7 kcal/mol)**

| isomer | ΔH relative to the lowest isomer listed (kcal/mol) |
| --- | --- |
| CC(C)c1cccc(C(=O)CC(=O)O)c1 | 0.0 |
| CCCOC(=O)c1cccc(C(C)=O)c1 | 5.7 |
| CCCC(=O)c1cccc(C(=O)OC)c1 | 8.7 |
| CCc1cccc(C(=O)COC(C)=O)c1 | 9.0 |
| CCc1cccc(C(=O)OCC(C)=O)c1 | 9.1 |
| CCCC(=O)c1cccc(OC(C)=O)c1 | 9.4 |
| CC(C)COC(=O)c1cccc(C=O)c1 | 10.4 |
| CCc1cccc(C(=O)CC(=O)OC)c1 | 11.0 |
| CC(C)c1cccc(C(=O)OCC=O)c1 | 15.9 |
| O=C(OCC1CC1)c1cccc(CO)c1 | 34.3 |
| COCOC(=O)c1cccc(C2CC2)c1 | 39.6 |
| COc1cccc(C(=O)OCC2CC2)c1 | 40.0 |

**C7H14O5 (±0.5 kcal/mol)**

| isomer | ΔH relative to the lowest isomer listed (kcal/mol) |
| --- | --- |
| COCCOC(=O)OCCCO | 0.0 |
| COC(CO)(COC(C)=O)OC | 3.4 |
| COCC(CC(=O)O)(OC)OC | 5.6 |

**C8H17N3 (±0.2 kcal/mol)**

| isomer | ΔH relative to the lowest isomer listed (kcal/mol) |
| --- | --- |
| NN[C@@H]1CCC[C@@H]2CNC[C@@H]21 | 0.0 |
| NN[C@@H]1CCC[C@@H]2CNC[C@H]21 | 0.2 |
| NN[C@@H]1CCC[C@H]2CNC[C@H]21 | 0.4 |
| NN[C@@H]1CCC[C@H]2CNC[C@@H]21 | 2.4 |